Vibrations (calculated, isolated molecules, harmonic)

CCc1nnc2cncc(C=O)c2n1, C9H8N4O:

Harmonic vibrations (cm^-1): 36, 67, 84, 154, 160, 181, 220, 230, 313, 338, 373, 404, 468, 486, 515, 567, 589, 667, 716, 752, 773, 798, 848, 894, 930, 940, 982, 996, 1030, 1048, 1089, 1101, 1117, 1166, 1270, 1288, 1310, 1316, 1352, 1366, 1402, 1413, 1416, 1445, 1486, 1507, 1512, 1519, 1574, 1616, 1631, 1750, 3016, 3047, 3072, 3119, 3133, 3140, 3181, 3203
Zero-point energy: 103.1 kcal/mol
Entropy at 298.15 K (vibrations below 60 cm^-1 counted as 60): 449.5 J/(mol K)
Rotational constants (GHz): 1.181, 0.523, 0.375

Cc1ccc(C(=O)OCCO)cc1, C10H12O3:

Harmonic vibrations (cm^-1): 17, 35, 49, 73, 112, 123, 190, 268, 285, 303, 355, 390, 414, 467, 481, 518, 555, 621, 646, 704, 770, 788, 820, 857, 862, 864, 956, 985, 1000, 1011, 1034, 1044, 1064, 1105, 1129, 1135, 1155, 1200, 1243, 1259, 1311, 1320, 1333, 1340, 1395, 1414, 1418, 1439, 1474, 1488, 1497, 1500, 1508, 1553, 1623, 1662, 1752, 3005, 3041, 3073, 3086, 3109, 3133, 3143, 3179, 3181, 3211, 3219, 3736
Zero-point energy: 128.7 kcal/mol
Entropy at 298.15 K (vibrations below 60 cm^-1 counted as 60): 470.4 J/(mol K)
Rotational constants (GHz): 2.616, 0.350, 0.320

Fc1ccc(C=C=Cc2ccccc2)cc1, C15H11F:

Harmonic vibrations (cm^-1): 28, 29, 30, 90, 103, 185, 243, 271, 314, 356, 404, 410, 417, 423, 462, 493, 538, 590, 626, 636, 655, 701, 714, 753, 777, 801, 826, 830, 855, 858, 859, 904, 933, 958, 979, 989, 1005, 1016, 1033, 1047, 1081, 1104, 1115, 1172, 1176, 1197, 1219, 1220, 1267, 1284, 1312, 1322, 1342, 1359, 1422, 1463, 1496, 1533, 1552, 1630, 1640, 1650, 1656, 1997, 3135, 3136, 3174, 3177, 3183, 3185, 3188, 3197, 3209, 3215, 3217
Zero-point energy: 132.1 kcal/mol
Entropy at 298.15 K (vibrations below 60 cm^-1 counted as 60): 479.4 J/(mol K)
Rotational constants (GHz): 1.430, 0.194, 0.186

C#C[C@@H]1CC[C@@H](C(C)=O)[C@H]1OC, C10H14O2:

Harmonic vibrations (cm^-1): 37, 62, 82, 99, 109, 124, 148, 188, 232, 243, 310, 326, 382, 448, 476, 502, 549, 604, 647, 652, 697, 726, 822, 840, 886, 926, 944, 971, 985, 998, 1036, 1080, 1092, 1118, 1158, 1181, 1188, 1194, 1214, 1223, 1271, 1294, 1305, 1311, 1336, 1356, 1371, 1392, 1395, 1476, 1482, 1488, 1492, 1502, 1514, 1516, 1777, 2168, 3002, 3024, 3044, 3048, 3061, 3072, 3078, 3083, 3118, 3124, 3139, 3145, 3161, 3461
Zero-point energy: 138.0 kcal/mol
Entropy at 298.15 K (vibrations below 60 cm^-1 counted as 60): 473.1 J/(mol K)
Rotational constants (GHz): 1.248, 0.743, 0.631

C#C[C@@H]1CC[C@H](C(C)=O)[C@H]1OC, C10H14O2:

Harmonic vibrations (cm^-1): 25, 61, 88, 115, 121, 130, 179, 212, 227, 259, 302, 346, 405, 421, 488, 496, 536, 568, 625, 642, 651, 676, 778, 875, 911, 943, 972, 990, 1002, 1025, 1046, 1095, 1107, 1115, 1155, 1175, 1186, 1206, 1207, 1245, 1252, 1297, 1307, 1323, 1350, 1368, 1385, 1398, 1403, 1474, 1482, 1485, 1488, 1502, 1507, 1515, 1772, 2169, 2969, 3011, 3035, 3044, 3057, 3062, 3076, 3083, 3115, 3120, 3133, 3144, 3163, 3462
Zero-point energy: 138.0 kcal/mol
Entropy at 298.15 K (vibrations below 60 cm^-1 counted as 60): 468.5 J/(mol K)
Rotational constants (GHz): 1.273, 0.730, 0.570

C#CCCSCN, C5H9NS:

Harmonic vibrations (cm^-1): 49, 98, 136, 188, 236, 312, 336, 354, 410, 529, 640, 646, 658, 704, 800, 846, 865, 931, 975, 1052, 1123, 1154, 1191, 1244, 1311, 1333, 1360, 1387, 1467, 1475, 1481, 1659, 2173, 3041, 3055, 3075, 3093, 3110, 3144, 3460, 3511, 3604
Zero-point energy: 83.2 kcal/mol
Entropy at 298.15 K (vibrations below 60 cm^-1 counted as 60): 381.8 J/(mol K)
Rotational constants (GHz): 2.707, 1.797, 1.227